Relaxed molecules: computed positions (Å); atoms in no particular order

H1: at (2.015, 1.278, 1.850)
H2: at (2.163, 0.352, 0.353)
H3: at (0.460, 3.009, 0.755)
N4: at (-1.690, 0.038, -0.725)
C5: at (-0.718, 1.050, 2.135)
C6: at (0.580, -2.688, -1.639)
H7: at (1.569, -0.429, 1.825)
H8: at (-0.309, 1.835, 2.772)
H9: at (0.000, 0.488, -1.970)
H10: at (-1.743, 1.316, 1.873)
C11: at (-0.436, -0.328, -1.409)
H12: at (1.221, -2.479, -0.793)
C13: at (-0.350, -1.652, -2.086)
H14: at (0.826, 2.166, -0.744)
C15: at (1.553, 0.497, 1.246)
O16: at (-0.815, -2.768, -1.325)
C17: at (0.135, 2.202, 0.098)
H18: at (-0.477, -1.202, 0.575)
H19: at (0.930, -3.437, -2.338)
H20: at (-0.741, 0.124, 2.710)
C21: at (-0.479, -0.244, 0.062)
H22: at (-2.287, -0.783, -0.696)
C23: at (0.124, 0.887, 0.871)
H24: at (-0.860, 2.437, -0.276)
H25: at (-0.671, -1.672, -3.122)

Bonds of each atom but hydrogen, with their lengths:
N4: C11 1.475, C21 1.472, H22 1.016
C5: H8 1.091, H10 1.091, H20 1.090, C23 1.527
C6: H12 1.082, C13 1.462, O16 1.432, H19 1.083
C11: N4 1.475, H9 1.082, C13 1.490, C21 1.474
C13: C6 1.462, C11 1.490, O16 1.429, H25 1.085
C15: H1 1.090, H2 1.091, H7 1.092, C23 1.528
O16: C6 1.432, C13 1.429
C17: H3 1.090, H14 1.090, C23 1.525, H24 1.089
C21: N4 1.472, C11 1.474, H18 1.087, C23 1.516
C23: C5 1.527, C15 1.528, C17 1.525, C21 1.516

SMILES: CC(C)(C)[C@H]1N[C@@H]1[C@H]1CO1

Atoms in the order of the SMILES: C17, C23, C5, C15, C21, N4, C11, C13, C6, O16


H1: at (2.978, 1.705, -1.474)
C2: at (0.347, -0.175, -0.400)
C3: at (2.326, 1.170, -0.800)
C4: at (-1.555, -1.868, -0.060)
C5: at (-2.616, 0.607, 0.291)
C6: at (-0.874, -0.853, -0.973)
C7: at (1.194, 0.522, -1.266)
H8: at (2.032, 0.430, 2.495)
C9: at (0.659, -0.201, 0.958)
S10: at (-2.670, -1.017, 1.105)
C11: at (2.617, 1.125, 0.559)
S12: at (-2.157, 0.359, -1.426)
H13: at (-0.820, -2.434, 0.511)
Cl14: at (4.032, 1.927, 1.151)
H15: at (0.014, -0.717, 1.657)
H16: at (-1.896, 1.252, 0.789)
H17: at (-2.147, -2.556, -0.658)
C18: at (1.793, 0.449, 1.442)
H19: at (0.953, 0.566, -2.321)
H20: at (-3.607, 1.053, 0.326)
H21: at (-0.601, -1.342, -1.909)

Bonds of each atom but hydrogen, with their lengths:
C2: C6 1.510, C7 1.398, C9 1.394
C3: H1 1.080, C7 1.385, C11 1.391
C4: C6 1.526, S10 1.823, H13 1.089, H17 1.087
C5: S10 1.817, S12 1.795, H16 1.087, H20 1.087
C6: C2 1.510, C4 1.526, S12 1.822, H21 1.091
C7: C2 1.398, C3 1.385, H19 1.083
C9: C2 1.394, H15 1.082, C18 1.394
S10: C4 1.823, C5 1.817
C11: C3 1.391, Cl14 1.731, C18 1.384
S12: C5 1.795, C6 1.822
Cl14: C11 1.731
C18: H8 1.080, C9 1.394, C11 1.384

Aromatic bonds: C2:C7, C2:C9, C3:C7, C3:C11, C9:C18, C11:C18

SMILES: Clc1ccc([C@H]2CSCS2)cc1

Atoms in the order of the SMILES: Cl14, C11, C18, C9, C2, C6, C4, S10, C5, S12, C7, C3


H1: at (0.883, -0.724, 1.823)
C2: at (-0.268, 0.359, 0.353)
C3: at (0.852, 0.924, -0.509)
H4: at (0.798, 2.008, -0.598)
N5: at (-1.259, 0.121, -0.692)
H6: at (-0.651, 1.073, 1.079)
F7: at (-0.963, -1.502, 1.634)
C8: at (0.149, -0.921, 1.042)
H9: at (1.853, 0.645, -0.190)
N10: at (-0.583, -0.094, -1.885)
N11: at (0.579, 0.346, -1.850)
H12: at (-1.944, -0.602, -0.530)
H13: at (0.555, -1.634, 0.323)

Bonds of each atom but hydrogen, with their lengths:
C2: C3 1.522, N5 1.460, H6 1.088, C8 1.512
C3: C2 1.522, H4 1.089, H9 1.087, N11 1.486
N5: C2 1.460, N10 1.388, H12 1.009
F7: C8 1.387
C8: H1 1.090, C2 1.512, F7 1.387, H13 1.091
N10: N5 1.388, N11 1.243
N11: C3 1.486, N10 1.243

Double bond: N10=N11

SMILES: FC[C@H]1CN=NN1

Atoms in the order of the SMILES: F7, C8, C2, C3, N11, N10, N5


H1: at (-0.083, 0.998, -4.334)
C2: at (-1.854, -0.128, 2.727)
C3: at (0.169, -0.306, 1.293)
H4: at (-2.539, 0.090, 1.923)
C5: at (-0.408, 0.162, 0.107)
C6: at (1.488, -0.762, 1.254)
H7: at (3.228, -1.121, 0.054)
O8: at (-1.659, 1.149, -2.325)
O9: at (0.361, 0.664, -3.554)
H10: at (1.951, -1.122, 2.164)
C11: at (-0.548, -0.342, 2.573)
H12: at (-2.035, 1.458, -3.148)
B13: at (-0.373, 0.691, -2.402)
C14: at (1.617, -0.304, -1.104)
C15: at (0.298, 0.167, -1.096)
H16: at (2.173, -0.304, -2.032)
H17: at (0.041, -0.576, 3.451)
Cl18: at (-2.615, -0.190, 4.274)
C19: at (2.209, -0.764, 0.064)
H20: at (-1.421, 0.541, 0.112)

Bonds of each atom but hydrogen, with their lengths:
C2: H4 1.079, C11 1.332, Cl18 1.725
C3: C5 1.399, C6 1.396, C11 1.468
C5: C3 1.399, C15 1.395, H20 1.082
C6: C3 1.396, H10 1.083, C19 1.391
O8: H12 0.956, B13 1.367
O9: H1 0.958, B13 1.366
C11: C2 1.332, C3 1.468, H17 1.083
B13: O8 1.367, O9 1.366, C15 1.559
C14: C15 1.401, H16 1.082, C19 1.388
C15: C5 1.395, B13 1.559, C14 1.401
Cl18: C2 1.725
C19: C6 1.391, H7 1.080, C14 1.388

Double bond: C2=C11
Aromatic bonds: C3:C5, C3:C6, C5:C15, C6:C19, C14:C15, C14:C19

C11=C2 E: C3 and Cl18 on opposite sides

SMILES: OB(O)c1cccc(/C=C/Cl)c1

Atoms in the order of the SMILES: O8, B13, O9, C15, C14, C19, C6, C3, C11, C2, Cl18, C5


H1: at (1.232, 1.545, 2.505)
C2: at (0.308, 1.087, 2.154)
H3: at (1.172, -1.256, -1.552)
O4: at (-2.516, 0.703, 0.347)
H5: at (0.673, 3.640, -2.012)
H6: at (-0.505, 1.797, 2.293)
N7: at (-1.402, -1.219, 0.840)
H8: at (3.177, 0.183, -1.777)
H9: at (-2.071, -2.387, -1.757)
C10: at (0.771, 2.569, -1.918)
H11: at (-2.334, -0.422, 2.488)
C12: at (2.186, 0.615, -1.785)
C13: at (-0.219, 0.375, -1.677)
P14: at (-0.007, -0.419, 3.152)
H15: at (1.290, -1.495, 1.347)
C16: at (1.055, -0.187, -1.666)
H17: at (1.140, -2.538, 2.784)
C18: at (-1.460, -0.465, -1.463)
H19: at (-1.732, -2.063, 2.714)
H20: at (-0.801, -1.961, -2.681)
N21: at (-1.200, -1.871, -1.755)
H22: at (-1.335, 2.202, -1.789)
H23: at (-2.274, -0.033, -2.050)
C24: at (-1.501, -1.091, 2.277)
C25: at (-0.349, 1.758, -1.804)
C26: at (2.033, 1.988, -1.907)
C27: at (1.286, -1.515, 2.440)
H28: at (0.407, 0.868, 1.089)
H29: at (2.261, -1.182, 2.791)
Cl30: at (3.436, 2.993, -2.048)
C31: at (-1.868, -0.272, 0.002)
H32: at (-0.854, -1.952, 0.419)

Bonds of each atom but hydrogen, with their lengths:
C2: H1 1.089, H6 1.088, P14 1.834, H28 1.092
O4: C31 1.220
N7: C24 1.446, C31 1.348, H32 1.007
C10: H5 1.080, C25 1.387, C26 1.389
C12: H8 1.081, C16 1.392, C26 1.387
C13: C16 1.392, C18 1.514, C25 1.395
P14: C2 1.834, C24 1.857, C27 1.838
C16: H3 1.081, C12 1.392, C13 1.392
C18: C13 1.514, N21 1.459, H23 1.093, C31 1.533
N21: H9 1.012, C18 1.459, H20 1.012
C24: N7 1.446, H11 1.089, P14 1.857, H19 1.090
C25: C10 1.387, C13 1.395, H22 1.081
C26: C10 1.389, C12 1.387, Cl30 1.732
C27: P14 1.838, H15 1.093, H17 1.089, H29 1.088
Cl30: C26 1.732
C31: O4 1.220, N7 1.348, C18 1.533

Double bond: O4=C31
Aromatic bonds: C10:C25, C10:C26, C12:C16, C12:C26, C13:C16, C13:C25

C18 [C@H]: H23, N21, C13 anticlockwise seen from C31

SMILES: CP(C)CNC(=O)[C@H](N)c1ccc(Cl)cc1

Atoms in the order of the SMILES: C2, P14, C27, C24, N7, C31, O4, C18, N21, C13, C25, C10, C26, Cl30, C12, C16


H1: at (2.449, 0.260, 1.461)
H2: at (-1.005, -1.582, 1.854)
H3: at (1.635, -2.536, 0.953)
C4: at (-0.389, 1.203, 0.250)
F5: at (-1.551, 0.261, -3.622)
H6: at (0.416, 3.783, 1.480)
O7: at (-0.267, 0.057, -1.814)
H8: at (0.130, 0.597, 2.201)
H9: at (1.401, -1.754, 2.527)
O10: at (0.444, 2.825, 1.509)
H11: at (-1.989, 0.115, -0.664)
F12: at (-1.712, -1.519, -2.435)
H13: at (1.878, -0.299, -0.129)
N14: at (-0.287, 2.475, 0.369)
C15: at (-0.855, -0.570, -2.839)
C16: at (0.204, 0.207, 1.188)
C17: at (-1.172, 0.777, -0.948)
C18: at (1.230, -1.661, 1.456)
H19: at (-0.514, -1.592, 0.148)
C20: at (1.660, -0.272, 0.937)
C21: at (-0.235, -1.275, 1.151)
H22: at (-1.555, 1.652, -1.468)
F23: at (0.082, -1.147, -3.569)

Bonds of each atom but hydrogen, with their lengths:
C4: N14 1.282, C16 1.491, C17 1.493
F5: C15 1.337
O7: C15 1.338, C17 1.445
O10: H6 0.959, N14 1.399
F12: C15 1.341
N14: C4 1.282, O10 1.399
C15: F5 1.337, O7 1.338, F12 1.341, F23 1.321
C16: C4 1.491, H8 1.088, C20 1.553, C21 1.546
C17: C4 1.493, O7 1.445, H11 1.089, H22 1.088
C18: H3 1.088, H9 1.089, C20 1.544, C21 1.545
C20: H1 1.086, H13 1.088, C16 1.553, C18 1.544
C21: H2 1.087, C16 1.546, C18 1.545, H19 1.088
F23: C15 1.321

Double bond: C4=N14

N14=C4 E: O10 and C17 on opposite sides

SMILES: O/N=C(/COC(F)(F)F)C1CCC1

Atoms in the order of the SMILES: O10, N14, C4, C17, O7, C15, F23, F5, F12, C16, C20, C18, C21